## Tautomeric equilibria (calculated, isolated molecules, 298.15 K, ±0.4 to 1 kcal/mol)

{"tautomer_a": "CC(=O)CC(=S)OCc1ccc(C)cc1", "tautomer_b": "C=C(O)C=C(S)OCc1ccc(C)cc1", "delta_h_a_to_b_kcal_per_mol": 21.1, "delta_g_a_to_b_kcal_per_mol": 21.0}
{"tautomer_a": "CC(=O)CC(=S)OCc1ccc(C)cc1", "tautomer_b": "CC(O)=CC(=S)OCc1ccc(C)cc1", "delta_h_a_to_b_kcal_per_mol": -3.3, "delta_g_a_to_b_kcal_per_mol": -2.8}
{"tautomer_a": "CC(=O)CC(=S)OCc1ccc(C)cc1", "tautomer_b": "C=C(O)CC(=S)OCc1ccc(C)cc1", "delta_h_a_to_b_kcal_per_mol": 10.5, "delta_g_a_to_b_kcal_per_mol": 10.8}
{"tautomer_a": "CC(=O)CC(=S)OCc1ccc(C)cc1", "tautomer_b": "CC(=O)C=C(S)OCc1ccc(C)cc1", "delta_h_a_to_b_kcal_per_mol": 5.6, "delta_g_a_to_b_kcal_per_mol": 5.7}
{"tautomer_a": "NCC(CC(=O)O)C[N+](=O)[O-]", "tautomer_b": "NCC(C=[N+]([O-])O)CC(=O)O", "delta_h_a_to_b_kcal_per_mol": 12.0, "delta_g_a_to_b_kcal_per_mol": 11.6}
{"tautomer_a": "NCC(CC(=O)O)C[N+](=O)[O-]", "tautomer_b": "NCC(C=C(O)O)C[N+](=O)[O-]", "delta_h_a_to_b_kcal_per_mol": 20.3, "delta_g_a_to_b_kcal_per_mol": 21.0}
{"tautomer_a": "NCC(CC(=O)O)C[N+](=O)[O-]", "tautomer_b": "NCC(C=C(O)O)C=[N+]([O-])O", "delta_h_a_to_b_kcal_per_mol": 31.3, "delta_g_a_to_b_kcal_per_mol": 31.7}
{"tautomer_a": "CC(=O)NCS(C)(=O)=O", "tautomer_b": "CC(O)=NCS(C)(=O)=O", "delta_h_a_to_b_kcal_per_mol": 11.2, "delta_g_a_to_b_kcal_per_mol": 12.5}
{"tautomer_a": "CC(=O)NCS(C)(=O)=O", "tautomer_b": "C=C(O)NCS(C)(=O)=O", "delta_h_a_to_b_kcal_per_mol": 25.3, "delta_g_a_to_b_kcal_per_mol": 26.3}
{"tautomer_a": "CC(=O)c1ccc([N+](=O)[O-])cc1", "tautomer_b": "C=C(O)c1ccc([N+](=O)[O-])cc1", "delta_h_a_to_b_kcal_per_mol": 11.0, "delta_g_a_to_b_kcal_per_mol": 11.4}
{"tautomer_a": "O=S(=O)(Nc1ccc(C(F)(F)F)cn1)c1ccc(C(F)F)cc1", "tautomer_b": "O=S(=O)(N=c1ccc(C(F)(F)F)c[nH]1)c1ccc(C(F)F)cc1", "delta_h_a_to_b_kcal_per_mol": 3.9, "delta_g_a_to_b_kcal_per_mol": 4.0}
{"tautomer_a": "CC(=O)c1cccc(C(=O)OC[N+](=O)[O-])c1", "tautomer_b": "CC(=O)c1cccc(C(=O)OC=[N+]([O-])O)c1", "delta_h_a_to_b_kcal_per_mol": 15.7, "delta_g_a_to_b_kcal_per_mol": 14.8}
{"tautomer_a": "CC(=O)c1cccc(C(=O)OC[N+](=O)[O-])c1", "tautomer_b": "C=C(O)c1cccc(C(=O)OC=[N+]([O-])O)c1", "delta_h_a_to_b_kcal_per_mol": 27.7, "delta_g_a_to_b_kcal_per_mol": 27.4}
{"tautomer_a": "CC(=O)c1cccc(C(=O)OC[N+](=O)[O-])c1", "tautomer_b": "C=C(O)c1cccc(C(=O)OC[N+](=O)[O-])c1", "delta_h_a_to_b_kcal_per_mol": 11.9, "delta_g_a_to_b_kcal_per_mol": 12.2}
{"tautomer_a": "N#CCOC(=O)NCS", "tautomer_b": "N#CCOC(O)=NCS", "delta_h_a_to_b_kcal_per_mol": 18.5, "delta_g_a_to_b_kcal_per_mol": 19.0}
{"tautomer_a": "c1cc2c(c(CNc3ccc4nncnc4c3)c1)CCNCCC2", "tautomer_b": "c1cc2c(c(CN=c3ccc4nnc[nH]c-4c3)c1)CCNCCC2", "delta_h_a_to_b_kcal_per_mol": 17.4, "delta_g_a_to_b_kcal_per_mol": 18.6}
{"tautomer_a": "c1cc2c(c(CNc3ccc4nncnc4c3)c1)CCNCCC2", "tautomer_b": "c1cc2c(c(CN=c3ccc4n[nH]cnc-4c3)c1)CCNCCC2", "delta_h_a_to_b_kcal_per_mol": 13.6, "delta_g_a_to_b_kcal_per_mol": 13.7}
{"tautomer_a": "Cc1cc(S)oc1O", "tautomer_b": "CC1=C(O)OC(=S)C1", "delta_h_a_to_b_kcal_per_mol": 2.0, "delta_g_a_to_b_kcal_per_mol": 2.4}
{"tautomer_a": "Cc1cc(S)oc1O", "tautomer_b": "CC1CC(=S)OC1=O", "delta_h_a_to_b_kcal_per_mol": -18.0, "delta_g_a_to_b_kcal_per_mol": -16.8}
{"tautomer_a": "Cc1cc(S)oc1O", "tautomer_b": "CC1C=C(S)OC1=O", "delta_h_a_to_b_kcal_per_mol": -9.5, "delta_g_a_to_b_kcal_per_mol": -8.8}
{"tautomer_a": "CCC=NCC(C)=O", "tautomer_b": "C=C(O)CN=CCC", "delta_h_a_to_b_kcal_per_mol": 10.4, "delta_g_a_to_b_kcal_per_mol": 11.2}
{"tautomer_a": "CCC=NCC(C)=O", "tautomer_b": "CCC=NC=C(C)O", "delta_h_a_to_b_kcal_per_mol": 1.2, "delta_g_a_to_b_kcal_per_mol": 2.0}
{"tautomer_a": "COCSC[N+](=O)[O-]", "tautomer_b": "COCSC=[N+]([O-])O", "delta_h_a_to_b_kcal_per_mol": 11.6, "delta_g_a_to_b_kcal_per_mol": 11.7}
{"tautomer_a": "OCCc1ncns1", "tautomer_b": "OCC=C1N=CNS1", "delta_h_a_to_b_kcal_per_mol": 28.4, "delta_g_a_to_b_kcal_per_mol": 27.3}
{"tautomer_a": "OCCc1ncns1", "tautomer_b": "OCC=C1NC=NS1", "delta_h_a_to_b_kcal_per_mol": 21.5, "delta_g_a_to_b_kcal_per_mol": 20.4}